# Reaction enthalpies from bond strengths (calculated, isolated molecules, 298.15 K, bond dissociation enthalpies in kcal/mol, ±0.5 kcal/mol)

CN(CBr)C(=O)CF + CCl -> C + CN(C(=O)CF)C(Cl)Br: ΔH -0.1 kcal/mol
  broken: H-C in CN(CBr)C(=O)CF 97.1, C-Cl in CCl 83.6
  formed: H-C in C 104.7, C-Cl in CN(C(=O)CF)C(Cl)Br 76.1

NC1CC=CCC1 + Br -> NBr + C1=CCCCC1: ΔH 22.8 kcal/mol
  broken: N-C in NC1CC=CCC1 86.5, Br-H in Br 87.2
  formed: N-Br in NBr 52.1, C-H in C1=CCCCC1 98.8